## Enthalpies of isomers of C11H16N2, computed (isolated molecules, 298.15 K, machine-learned potential, ±2 kJ/mol)

isomer: enthalpy above the lowest of these (kJ/mol)
CCC/C(=N\C)c1ccc(N)cc1: 0.0
NCC/C=N/CCc1ccccc1: 24.4
NCC/N=C/CCc1ccccc1: 25.3
CN(C)C/N=C/Cc1ccccc1: 71.3
CN(C)C/C=N/Cc1ccccc1: 84.0